Distorted molecules: computed positions (Å) and forces (kcal/mol/Å, ±0.2); atoms in the order of the SMILES, hydrogens last

# C#C/C=C/c1cccc(F)c1

Energy above the relaxed shape: 26.6 kcal/mol

atom x y z Fx Fy Fz
C1 0.342 -4.207 2.075 -19.3 76.6 -41.4
C2 0.048 -3.148 1.474 43.3 -162.0 96.3
C3 -0.329 -2.036 0.872 -70.8 72.9 -81.8
C4 0.490 -1.002 0.684 -26.0 36.1 -29.9
C5 0.250 0.246 -0.047 -62.8 8.4 -27.8
C6 1.216 1.208 -0.117 -47.0 28.2 -17.4
C7 0.865 2.465 -0.701 61.6 7.5 -26.7
C8 -0.286 2.702 -1.393 -34.5 5.6 12.8
C9 -1.301 1.702 -1.306 11.5 77.8 -42.3
F10 -2.479 1.958 -1.904 2.4 -4.4 4.9
C11 -1.045 0.569 -0.722 14.6 -126.3 77.4
H12 0.646 -5.039 2.648 1.3 -6.8 1.7
H13 -1.341 -2.026 0.325 33.9 -0.6 25.0
H14 1.443 -0.994 1.073 45.4 -10.2 24.9
H15 2.151 1.001 0.281 38.6 1.3 16.1
H16 1.687 3.203 -0.889 -19.0 -14.1 15.9
H17 -0.524 3.680 -1.843 7.3 -17.2 3.5
H18 -1.840 -0.224 -0.590 19.5 27.2 -11.0

# CP(C)(=O)[C@H]1CCCO1

Energy above the relaxed shape: 17.0 kcal/mol

atom x y z Fx Fy Fz
C1 0.435 1.636 1.296 -0.4 -0.1 -0.1
P2 -0.506 0.114 1.492 7.4 2.5 0.9
C3 0.543 -0.942 2.501 -1.2 -0.3 0.0
O4 -1.883 0.296 1.995 2.1 -2.1 -3.1
C5 -0.460 -0.677 -0.151 16.8 11.9 -30.0
C6 -1.230 0.079 -1.231 -3.8 0.3 0.3
C7 -0.413 -0.253 -2.478 -6.9 7.3 -16.5
C8 0.999 -0.233 -1.922 0.0 60.3 -131.2
O9 0.911 -0.715 -0.761 -24.7 -89.9 209.6
H10 1.408 1.436 0.849 -0.3 -0.2 -0.2
H11 -0.122 2.336 0.676 0.2 -0.2 0.1
H12 0.570 2.082 2.281 0.0 0.1 0.0
H13 0.037 -1.895 2.650 0.3 0.1 0.0
H14 1.499 -1.110 2.007 0.2 0.1 -0.2
H15 0.701 -0.476 3.471 0.1 0.0 0.1
H16 -0.867 -1.687 -0.033 8.8 -1.6 -2.8
H17 -1.213 1.155 -1.047 0.0 -0.1 0.2
H18 -2.268 -0.236 -1.282 -0.1 0.1 -0.7
H19 -0.660 -1.251 -2.838 0.2 -0.5 0.1
H20 -0.556 0.458 -3.288 -2.7 -0.5 -1.1
H21 1.381 0.792 -1.865 2.4 10.2 -13.0
H22 1.706 -0.841 -2.482 1.7 2.7 -12.3